Enthalpies of isomers of C7H11NO3S, computed (isolated molecules, 298.15 K, machine-learned potential, ±0.9 kJ/mol):

isomer	relative enthalpy (kJ/mol)
C=C[C@@H](C=O)N/C=C\S(C)(=O)=O	6
C=C[C@@H](C=O)N/C=C/S(C)(=O)=O	0